A relaxed molecule, calculated positions (Å). Atoms in the order of the SMILES, hydrogens last

CC(C)/C=C/[C@@H](C=O)C(N)=O

Bonds of each atom but hydrogen, with their lengths:
C1: C2 1.529, H12 1.091, H13 1.089, H14 1.090
C2: C1 1.529, C3 1.521, C4 1.501, H15 1.095
C3: C2 1.521, H16 1.090, H17 1.091, H18 1.090
C4: C2 1.501, C5 1.334, H19 1.087
C5: C4 1.334, C6 1.512, H20 1.083
C6: C5 1.512, C7 1.513, C9 1.528, H21 1.089
C7: C6 1.513, O8 1.209, H22 1.103
O8: C7 1.209
C9: C6 1.528, N10 1.356, O11 1.215
N10: C9 1.356, H23 1.007, H24 1.005
O11: C9 1.215

Double bonds: C4=C5, C7=O8, C9=O11

Angles: C1–C2–C3 111°, C1–C2–C4 109°, C3–C2–C4 114°, C2–C4–C5 126°, C4–C5–C6 123°, C5–C6–C7 106°, C5–C6–C9 110°, C7–C6–C9 117°, C6–C7–O8 126°, C6–C9–N10 116°, C6–C9–O11 120°, N10–C9–O11 124°

atom x y z
C1 2.802 1.010 -0.889
C2 1.321 1.370 -1.010
C3 0.742 0.845 -2.315
C4 0.589 0.892 0.210
C5 -0.440 0.044 0.229
C6 -1.109 -0.415 1.505
C7 -2.513 0.147 1.463
O8 -3.489 -0.423 1.034
C9 -0.970 -1.929 1.653
N10 -1.857 -2.678 0.953
O11 -0.057 -2.395 2.306
H12 2.928 -0.074 -0.890
H13 3.368 1.422 -1.723
H14 3.230 1.396 0.036
H15 1.248 2.463 -1.016
H16 0.815 -0.242 -2.362
H17 -0.306 1.123 -2.432
H18 1.295 1.253 -3.161
H19 0.972 1.257 1.159
H20 -0.853 -0.359 -0.687
H21 -0.584 0.027 2.351
H22 -2.589 1.190 1.814
H23 -2.725 -2.252 0.670
H24 -1.818 -3.671 1.101